Bonds broken and formed (calculated, gas phase, 298.15 K, bond dissociation enthalpies in kcal/mol, from a machine-learned potential, ±0.5 kcal/mol)

CCCCCCC(=O)O + C → CCCCCCC + O=CO
Broken: C-C in CCCCCCC(=O)O 92.7, C-H in C 104.7
Formed: C-C in CCCCCCC 89.3, C-H in O=CO 98.4
ΔH = 197.4 - 187.7 = 9.7 kcal/mol